## Computed vibrations of COC(=O)/C=N/CP(C)C, C6H12NO2P (gas phase, harmonic)

Frequencies (harmonic, cm-1): 26, 55, 59, 107, 149, 159, 184, 195, 207, 243, 252, 276, 318, 356, 411, 536, 650, 699, 726, 736, 769, 793, 842, 885, 916, 946, 970, 982, 1060, 1083, 1185, 1221, 1226, 1267, 1315, 1330, 1340, 1367, 1464, 1468, 1471, 1480, 1482, 1484, 1497, 1507, 1688, 1777, 2991, 3031, 3037, 3062, 3066, 3088, 3120, 3125, 3125, 3134, 3148, 3183
Zero-point energy: 468.1 kJ/mol
Entropy at 298.15 K (vibrations below 60 cm^-1 counted as 60): 470.0 J/(mol K)
Rotational constants (GHz): 2.216, 0.516, 0.486